Tautomeric equilibria, computed (isolated molecules, 298.15 K, machine-learned potential, ±2 kJ/mol)

tautomer A	tautomer B	ΔH (A to B) (kJ/mol)	ΔG (A to B) (kJ/mol)
CSC(=N)C(O)OCC#N	CSC(N)C(=O)OCC#N	-61.0	-62.4
CSC(N)=C(O)OCC#N	CSC(N)C(=O)OCC#N	-84.0	-83.7
COC(O)=C1C=CC([N+](=O)[O-])=N1	COC(=O)c1ccc([N+](=O)[O-])[nH]1	-102.8	-103.5
COC(=O)C1C=CC([N+](=O)[O-])=N1	COC(=O)c1ccc([N+](=O)[O-])[nH]1	-108.0	-106.1
C=C(c1cc(C(C)(C)CC)n[nH]1)N(C)CCO	C=C(c1cc(C(C)(C)CC)[nH]n1)N(C)CCO	5.3	5.3
CCC(C)(C)C1=CC(=C(C)N(C)CCO)N=N1	C=C(c1cc(C(C)(C)CC)[nH]n1)N(C)CCO	-33.5	-31.5
COCN=C(S)Nc1ccc(C(F)(F)F)cc1	COCNC(=S)Nc1ccc(C(F)(F)F)cc1	-42.2	-41.6
COCNC(S)=Nc1ccc(C(F)(F)F)cc1	COCNC(=S)Nc1ccc(C(F)(F)F)cc1	-31.1	-27.6
CC(=O)OCN=C(O)CCN	CC(=O)OCNC(=O)CCN	-55.9	-57.5
CC(=O)OCNC(O)=CCN	CC(=O)OCNC(=O)CCN	-85.4	-86.9
C=C(O)OCN=C(O)CCN	CC(=O)OCNC(=O)CCN	-163.4	-166.9
C=C(O)OCNC(O)=CCN	CC(=O)OCNC(=O)CCN	-199.2	-202.3
C=NC(O)=Cc1ccc([N+](=O)[O-])cc1	C=NC(=O)Cc1ccc([N+](=O)[O-])cc1	-39.0	-42.7